Bonds broken and formed, computed (gas phase, 298.15 K, bond dissociation enthalpies in kcal/mol, ±0.5 kcal/mol)

CS(=O)(=O)CC(=N)O + [H][H] (hydrogen) → CS(C)(=O)=O (dimethyl sulfone) + N=CO
Broken: C-C in CS(=O)(=O)CC(=N)O 97.3, H-H in [H][H] (hydrogen) 104.1
Formed: C-H in CS(C)(=O)=O (dimethyl sulfone) 104.6, C-H in N=CO 102.3
ΔH = 201.4 - 206.9 = -5.5 kcal/mol